Calculated binding of pairs of molecules (isolated molecules, best geometry found, against the relaxed molecules far apart, machine-learned potential, ±0.004 eV)

| pair | energy gained on contact (eV) |
| --- | --- |
| Brc1cncs1 with C=O (formaldehyde) | 0.206 |

12
Brc1cncs1 and C=O, energy gained on contact 0.206 eV
Br 0.4940 1.4969 3.9239
C 0.4869 0.7218 2.2308
C -0.4567 0.8639 1.2597
N -0.2015 0.1687 0.1042
C 0.9191 -0.4889 0.2016
S 1.7458 -0.3138 1.6974
H -1.3476 1.4637 1.3484
H 1.3139 -1.1069 -0.5913
C -0.7479 -0.6930 -2.5401
O 0.1950 -1.4362 -2.6667
H -1.7152 -1.0463 -2.1584
H -0.6857 0.3701 -2.8095